## Geometry (computed, gas phase, Å, at the energy minimum)

24
C8H8FN3O4
O -2.463 -1.836 -0.564
N 1.906 2.216 -3.317
F 5.096 1.931 -2.238
O 0.595 1.009 -0.394
O 3.245 2.653 -3.210
H -1.260 -1.564 3.873
C -1.641 -0.990 -0.304
H -0.890 -1.114 -2.200
C -2.471 -0.769 2.134
H -1.401 0.732 0.932
H 0.590 -0.290 1.945
C -0.324 -0.875 1.933
C -1.292 -0.770 3.132
H -3.309 -0.105 2.328
H -1.190 0.191 3.632
C 1.930 1.111 -2.633
C -1.480 -0.348 1.035
C 3.844 1.735 -2.474
O 0.831 0.336 -2.551
H -0.095 -1.915 1.699
H -2.842 -1.773 1.943
N 3.126 0.748 -2.076
N -0.750 -0.622 -1.330
C 0.246 0.308 -1.294
SMILES: O=C(NC(=O)C1CCC1)Oc1noc(F)n1

46
C14H23F3N4OS
H 1.176 -0.577 -3.237
C 0.611 -1.108 2.714
C 0.542 1.302 3.551
H 1.412 0.495 -0.729
C 0.242 -0.788 0.339
H -1.758 0.077 4.563
N 1.140 -0.940 1.367
H 2.796 -0.370 0.257
H -1.806 -2.438 4.556
F -1.324 -0.306 -6.148
N 0.591 0.235 -3.093
C -0.127 0.570 -4.309
H -2.465 2.543 -2.664
F 0.018 -1.641 -5.117
H 0.312 -3.045 3.647
H -0.885 -0.826 -1.950
C -0.220 0.038 -1.892
H -0.428 2.638 -3.982
H -2.286 -1.663 3.031
C -0.258 0.078 3.156
C -1.466 -1.798 3.744
H -1.639 1.132 -0.736
H -0.919 0.339 2.321
H 3.153 -1.346 1.654
H 3.094 0.447 3.162
F -1.858 -1.096 -4.215
H 3.740 1.212 1.726
H -0.120 2.121 3.835
C -0.838 -0.622 -4.941
S 1.560 1.978 2.208
H 1.187 1.080 4.403
C 2.856 0.724 2.135
H 0.615 0.847 -5.061
C 2.526 -0.525 1.296
N 0.733 -0.243 -0.836
C -0.243 -2.358 3.010
O -0.920 -1.156 0.442
H -0.348 2.115 -1.445
C -1.920 1.614 -2.835
C -1.042 1.290 -1.633
N -0.987 -0.511 4.274
H -0.525 -2.868 2.096
H -2.664 0.829 -2.968
C -1.062 1.757 -4.088
H 1.482 -1.137 3.369
H -1.677 1.904 -4.975
SMILES: O=C(N[C@H]1CCC[C@H](C(F)(F)F)N1)N1CCSC[C@@H]2NCC[C@H]21

46
C14H23F3N4OS
H -4.798 2.879 0.490
H 0.092 -1.537 -0.576
H 4.447 -3.002 -1.066
H 2.503 -2.565 0.480
C 4.290 1.183 -1.522
C -0.135 0.345 0.177
H -3.501 0.665 -1.125
H -5.053 1.199 2.233
N -4.381 1.040 1.493
H 2.438 -0.125 0.415
H -5.569 1.440 -0.203
H -3.021 2.508 2.177
F 5.462 1.356 -2.150
C -2.132 -1.101 0.419
C 4.042 -1.998 -0.940
C -3.403 1.576 -0.538
O 0.439 1.423 0.281
H -0.786 -1.761 1.970
F 3.660 2.363 -1.532
C -2.402 0.665 3.010
H -1.568 2.219 0.469
H -1.320 0.810 2.991
C -1.854 -1.785 1.754
H -1.820 -1.751 -0.403
N 0.574 -0.819 -0.060
H -2.762 1.065 3.958
C 3.451 0.117 -2.219
C 2.589 -2.073 -0.489
H 4.638 -1.508 -0.170
H -3.204 -0.949 0.315
C -2.283 1.405 0.512
H 3.657 -1.820 -3.041
H -3.190 2.393 -1.225
H 1.682 0.911 -1.591
H 2.013 -2.655 -1.216
C -4.670 1.807 0.286
C 1.975 -0.690 -0.397
N -1.492 0.200 0.308
N 2.105 -0.006 -1.687
C 4.148 -1.239 -2.259
F 4.570 0.901 -0.242
H 5.189 -1.109 -2.554
S -2.783 -1.095 3.136
H 3.364 0.495 -3.240
C -3.033 1.451 1.862
H -2.167 -2.829 1.706
SMILES: O=C(N[C@H]1CCC[C@H](C(F)(F)F)N1)N1CCSC[C@@H]2NCC[C@@H]21

46
C14H23F3N4OS
C 1.850 3.834 -0.801
H -2.137 -4.268 1.976
H 0.996 4.305 -1.287
H 0.493 2.194 -3.205
S 2.398 2.392 -1.741
C 0.100 -5.035 -2.043
H -0.533 5.693 2.080
N 1.247 4.848 1.322
C -1.275 -3.948 1.391
H -1.165 4.076 0.372
H -2.311 -2.267 0.502
C -0.312 1.875 -1.247
H 0.935 -4.408 -0.225
C -0.012 0.314 0.640
C 1.574 3.565 0.679
C -1.156 -4.802 0.131
C -0.763 3.661 1.298
C -0.015 4.736 2.066
N -0.313 -0.679 -0.280
C -0.219 -2.059 0.166
H -0.393 -4.107 2.018
H -0.982 -5.847 0.385
H -1.034 -2.727 -1.553
C -0.019 -4.272 -0.741
F 0.181 -6.353 -1.822
H -1.158 1.251 -1.539
H 0.594 2.178 1.975
C 0.809 1.718 -2.276
N 0.057 1.581 0.120
C 0.366 2.667 1.031
F -0.971 -4.830 -2.827
H 2.002 5.188 1.897
C -1.386 -2.464 1.053
H 0.716 -2.221 0.713
H 0.099 -0.566 -1.193
H -2.086 -4.752 -0.441
H 2.668 4.552 -0.857
N -0.155 -2.855 -1.057
H -1.575 3.210 1.864
H -0.665 2.903 -1.274
O 0.143 0.062 1.826
H -1.390 -1.854 1.953
H 2.479 3.115 1.097
H 1.011 0.670 -2.504
H 0.131 4.409 3.101
F 1.176 -4.683 -2.742
SMILES: O=C(N[C@H]1CCC[C@@H](C(F)(F)F)N1)N1CCSC[C@H]2NCC[C@H]21

46
C14H22N6O3S
H -0.104 1.368 1.566
C 1.939 -0.358 -0.677
C 0.835 0.892 1.278
N -3.787 0.692 -0.003
C 3.211 -0.676 -2.821
S -6.202 1.786 -0.121
C 2.711 -0.610 2.212
N -6.498 1.188 1.359
H -2.443 -1.193 0.245
C 3.926 -1.826 -0.824
C 1.355 0.057 2.440
C 2.544 -1.678 -0.174
N -1.806 -0.421 0.108
N -2.415 3.027 -0.494
C -3.742 3.022 -0.427
H 1.763 -2.440 1.677
H 0.626 -0.719 2.698
H 3.441 -2.678 -2.593
C 1.837 -0.433 -2.203
H 1.421 0.498 -2.599
H -7.005 1.827 1.951
H 2.671 0.431 -0.456
H -6.834 0.238 1.357
H 3.135 -0.791 -3.903
H 1.927 -2.490 -0.565
N 3.909 -1.835 -2.281
N -1.750 1.895 -0.316
H 0.255 0.934 -0.741
H -4.255 3.960 -0.571
C -2.447 0.777 -0.082
O -6.615 0.838 -1.096
H 3.111 -0.897 3.186
C -4.416 1.829 -0.175
H 3.838 0.201 -2.635
H 4.573 -1.003 -0.498
O -6.625 3.146 -0.136
H 1.538 1.706 1.082
H 1.154 -1.243 -2.482
C -0.468 -0.857 0.068
C 2.631 -1.867 1.347
C 0.630 0.166 -0.064
H 3.505 -2.490 1.553
H 4.391 -2.752 -0.484
O -0.302 -2.050 0.189
H 1.421 0.716 3.307
H 3.419 0.113 1.795
SMILES: NS(=O)(=O)c1cnnc(NC(=O)[C@H]2CCCC[C@@H]3CNCC[C@H]32)n1

46
C14H22N6O3S
H -2.793 -3.016 -2.363
H 7.096 -0.171 0.790
H -0.845 3.311 0.283
H -1.351 -0.820 -2.455
C -1.755 -2.040 -0.751
S 5.785 -0.232 2.595
C -4.027 -0.712 -1.881
C 4.106 0.110 2.090
H -4.448 -1.867 -0.260
C -1.115 2.253 0.268
H 0.695 1.911 -0.798
C -2.635 2.151 0.207
O 0.962 -0.966 -2.509
C -2.964 -2.781 -1.309
H 7.253 1.218 1.769
H -4.964 -0.159 -1.810
H 2.871 -0.868 -1.197
H -0.334 -0.209 0.302
H -0.706 1.882 -1.843
H -2.801 0.094 0.844
H -0.757 1.831 1.211
C -3.187 0.736 0.046
H -0.849 -2.634 -0.900
C -2.879 0.148 -1.337
H 3.504 1.076 3.941
C -0.341 1.572 -0.861
H -3.112 -3.726 -0.787
H -3.040 2.598 1.117
N -4.197 -2.005 -1.232
C 3.216 0.739 2.959
H -3.007 2.756 -0.626
H -3.847 -0.910 -2.942
C 2.464 -0.051 0.583
N 3.750 -0.296 0.895
O 5.987 0.500 3.802
C 0.899 -0.509 -1.389
N 1.960 0.946 2.579
H -2.782 0.991 -2.029
H -1.882 -1.919 0.330
N 6.662 0.476 1.429
H -4.271 0.774 0.184
N 1.572 0.553 1.374
C -1.578 -0.664 -1.398
N 2.107 -0.468 -0.673
O 5.950 -1.641 2.511
C -0.367 0.032 -0.761
SMILES: NS(=O)(=O)c1cnnc(NC(=O)[C@H]2CCCC[C@@H]3CNCC[C@@H]32)n1